Calculated conformers (isolated molecules, atoms numbered as in the SMILES, hydrogens last, machine-learned potential, ±0.4 kJ/mol):

NS(=O)(=O)[C@H]1CNc2ncccc2[C@@H]1[C@@](O)(F)c1ccncn1:

conformer: shape, ΔE (kJ/mol)
1: H24-N1-S2-O3 173°; N1-S2-C5-C6 -68°; C13-C14-C15-O16 -57°; C14-C15-O16-H34 -153°; C14-C15-C18-C19 -37°; hydrogen bond O16-H···N23 1.98 Å, 0.0
2: H24-N1-S2-O3 173°; N1-S2-C5-C6 -65°; C13-C14-C15-O16 -175°; C14-C15-O16-H34 -112°; C14-C15-C18-C19 -87°; hydrogen bond O16-H···N23 2.02 Å, 10.0
3: H24-N1-S2-O3 0°; N1-S2-C5-C6 168°; C13-C14-C15-O16 -75°; C14-C15-O16-H34 26°; C14-C15-C18-C19 123°, 19.2
4: H24-N1-S2-O3 13°; N1-S2-C5-C6 177°; C13-C14-C15-O16 80°; C14-C15-O16-H34 -134°; C14-C15-C18-C19 -66°; hydrogen bond O16-H···N23 1.93 Å, 23.7
5: H24-N1-S2-O3 -6°; N1-S2-C5-C6 -67°; C13-C14-C15-O16 79°; C14-C15-O16-H34 -134°; C14-C15-C18-C19 -66°; hydrogen bond O16-H···N23 1.93 Å, 26.7

CN(/C=C/CN)C[SiH3]:

1: C1-N2-C3-C4 -8°; C3-C4-C5-N6 -124°; C4-C5-N6-H16 -179°; C1-N2-C7-Si8 -67°, 0.0
2: C1-N2-C3-C4 -145°; C3-C4-C5-N6 -122°; C4-C5-N6-H16 -179°; C1-N2-C7-Si8 -138°, 0.0
3: C1-N2-C3-C4 -146°; C3-C4-C5-N6 116°; C4-C5-N6-H16 -63°; C1-N2-C7-Si8 -136°, 0.4
4: C1-N2-C3-C4 8°; C3-C4-C5-N6 -117°; C4-C5-N6-H16 -180°; C1-N2-C7-Si8 67°, 0.5
5: C1-N2-C3-C4 155°; C3-C4-C5-N6 117°; C4-C5-N6-H16 66°; C1-N2-C7-Si8 -72°, 1.4

CN(/C=C\CN)C[SiH3]:

1: C1-N2-C3-C4 164°; C3-C4-C5-N6 -70°; C4-C5-N6-H16 -170°; C1-N2-C7-Si8 -68°, 0.0
2: C1-N2-C3-C4 174°; C3-C4-C5-N6 111°; C4-C5-N6-H16 -49°; C1-N2-C7-Si8 -86°, 4.9
3: C1-N2-C3-C4 -9°; C3-C4-C5-N6 -93°; C4-C5-N6-H16 -63°; C1-N2-C7-Si8 -72°, 5.7
4: C1-N2-C3-C4 -168°; C3-C4-C5-N6 147°; C4-C5-N6-H16 178°; C1-N2-C7-Si8 -70°, 6.4
5: C1-N2-C3-C4 167°; C3-C4-C5-N6 -47°; C4-C5-N6-H16 47°; C1-N2-C7-Si8 -73°, 6.4